Electron affinities of radicals, computed (gas phase, 298.15 K, ±0.6 kcal/mol):

radical: anion | electron affinity (kcal/mol)
O=C1[CH]CC(c2ccc(C(F)(F)F)cc2)N1: O=C1[CH-]CC(c2ccc(C(F)(F)F)cc2)N1 | 42.8
O=C1CCC(c2ccc(C(F)(F)F)cc2)[N]1: O=C1CCC(c2ccc(C(F)(F)F)cc2)[N-]1 | 72.2